# Calculated reaction enthalpies from bond strengths (isolated molecules, 298.15 K, bond dissociation enthalpies in kJ/mol, from a machine-learned potential, ±2 kJ/mol)

CC(C)c1cscc1[N+](=O)[O-] + N (ammonia) -> CC(C)c1cscc1N + O=[NH+][O-]; broken C-N in CC(C)c1cscc1[N+](=O)[O-] 307, N-H in N (ammonia) 449; formed C-N in CC(C)c1cscc1N 434, N-H in O=[NH+][O-] 294; ΔH 756 - 728 = 28 kJ/mol

CCCC(O)CNC(C)=O + N (ammonia) -> CC(=O)NCC(O)CCCN + [H][H] (hydrogen); broken C-H in CCCC(O)CNC(C)=O 423, N-H in N (ammonia) 449; formed C-N in CC(=O)NCC(O)CCCN 366, H-H in [H][H] (hydrogen) 435; ΔH 872 - 801 = 71 kJ/mol